Effects of one substituent (calculated, gas phase, 298.15 K, ±2 kJ/mol):

**Bond dissociation enthalpy**

| substituent | molecule | product | bond dissociation enthalpy (kJ/mol) |
| --- | --- | --- | --- |
| tert-butyl | CC(C)(C)CNCO | CC(C)(C)C[NH] + [CH2]O | 350 |
| isopropyl | CC(C)CNCO | CC(C)C[NH] + [CH2]O | 351 |
| ethyl | CCCNCO | CCC[NH] + [CH2]O | 352 |
| methyl | CCNCO | CC[NH] + [CH2]O | 353 |
| carbamoyl | NC(=O)CNCO | [NH]CC(N)=O + [CH2]O | 354 |
| hydroxymethyl | OCCNCO | [NH]CCO + [CH2]O | 355 |
| benzyl | OCNCCc1ccccc1 | [CH2]O + [NH]CCc1ccccc1 | 357 |
| acetyl | CC(=O)CNCO | CC(=O)C[NH] + [CH2]O | 357 |
| cyano | N#CCNCO | N#CC[NH] + [CH2]O | 364 |
| nitro | O=[N+]([O-])CNCO | [NH]C[N+](=O)[O-] + [CH2]O | 368 |
| acetoxy | CC(=O)OCNCO | CC(=O)OC[NH] + [CH2]O | 370 |
| bromo | OCNCBr | [CH2]O + [NH]CBr | 377 |

| substituent | molecule | product | bond dissociation enthalpy (kJ/mol) |
| --- | --- | --- | --- |
| tert-butyl | CC(C)(C)c1cccc(C=O)c1 | CC(C)(C)c1[c]ccc(C=O)c1 + [H] | 466 |
| acetyl | CC(=O)c1cccc(C=O)c1 | CC(=O)c1[c]ccc(C=O)c1 + [H] | 470 |
| vinyl | C=Cc1cccc(C=O)c1 | C=Cc1[c]ccc(C=O)c1 + [H] | 470 |
| phenyl | O=Cc1cccc(-c2ccccc2)c1 | O=Cc1cc[c]c(-c2ccccc2)c1 + [H] | 471 |
| aminomethyl | NCc1cccc(C=O)c1 | NCc1[c]ccc(C=O)c1 + [H] | 471 |
| ethyl | CCc1cccc(C=O)c1 | CCc1[c]ccc(C=O)c1 + [H] | 471 |
| mercapto | O=Cc1cccc(S)c1 | O=Cc1cc[c]c(S)c1 + [H] | 474 |
| acetamido | CC(=O)Nc1cccc(C=O)c1 | CC(=O)Nc1[c]ccc(C=O)c1 + [H] | 474 |
| methoxycarbonyl | COC(=O)c1cccc(C=O)c1 | COC(=O)c1[c]ccc(C=O)c1 + [H] | 477 |
| propynyl | CC#Cc1cccc(C=O)c1 | CC#Cc1[c]ccc(C=O)c1 + [H] | 477 |
| ethynyl | C#Cc1cccc(C=O)c1 | C#Cc1[c]ccc(C=O)c1 + [H] | 478 |
| bromo | O=Cc1cccc(Br)c1 | O=Cc1cc[c]c(Br)c1 + [H] | 478 |

**Proton affinity**

| substituent | molecule | product | proton affinity (kJ/mol) |
| --- | --- | --- | --- |
| cyano | CC(C)c1ccnc(C#N)n1 | CC(C)c1ccnc(C#N)[nH+]1 | 863 |
| trifluoromethyl | CC(C)c1ccnc(C(F)(F)F)n1 | CC(C)c1ccnc(C(F)(F)F)[nH+]1 | 882 |
| bromo | CC(C)c1ccnc(Br)n1 | CC(C)c1ccnc(Br)[nH+]1 | 901 |
| carboxy | CC(C)c1ccnc(C(=O)O)n1 | CC(C)c1ccnc(C(=O)O)[nH+]1 | 914 |
| H | CC(C)c1ccncn1 | CC(C)c1ccnc[nH+]1 | 915 |
| formyl | CC(C)c1ccnc(C=O)n1 | CC(C)c1ccnc(C=O)[nH+]1 | 920 |
| ethynyl | C#Cc1nccc(C(C)C)n1 | C#Cc1nccc(C(C)C)[nH+]1 | 921 |
| hydroxy | CC(C)c1ccnc(O)n1 | CC(C)c1ccnc(O)[nH+]1 | 924 |
| methyl | Cc1nccc(C(C)C)n1 | Cc1nccc(C(C)C)[nH+]1 | 935 |
| amino | CC(C)c1ccnc(N)n1 | CC(C)c1ccnc(N)[nH+]1 | 939 |
| ethyl | CCc1nccc(C(C)C)n1 | CCc1nccc(C(C)C)[nH+]1 | 940 |
| cyclopropyl | CC(C)c1ccnc(C2CC2)n1 | CC(C)c1ccnc(C2CC2)[nH+]1 | 949 |